**Computed enthalpies of isomers (isolated molecules, 298.15 K, machine-learned potential, ±0.01 eV)**

C9H14N2O3:

| isomer | enthalpy above the lowest of these (eV) |
| --- | --- |
| C=C[C@@H](N/C=C/OC(C)=O)NC(C)=O | 0.173 |
| C=C[C@@H](N/C=C\OC(C)=O)NC(C)=O | 0.000 |

C10H12N2O:

| isomer | enthalpy above the lowest of these (eV) |
| --- | --- |
| C[C@@H]1NC(=O)[C@H]1c1ccc(N)cc1 | 0.002 |
| C[C@@H]1NC(=O)[C@@H]1c1ccc(N)cc1 | 0.000 |